## Reaction energies, computed (gas phase, 298.15 K, ±0.6 kcal/mol)

reaction: type; heat of reaction (kcal/mol); Gibbs energy of reaction (kcal/mol)
COc1coc(CN)n1 + C = CN + COc1coc(C)n1: exchange of groups with methane; 3.5; 1.1
COc1coc(CN)n1 + ClCl = COc1coc(C(N)Cl)n1 + Cl: chlorination of a saturated carbon; -31.8; -31.2
COc1coc(CN)n1 + ClCl = COc1nc(CN)oc1Cl + Cl: chlorination of the aromatic ring; -24.6; -24.7
COc1coc(CN)n1 + O[N+](=O)[O-] = COc1nc(CN)oc1[N+](=O)[O-] + O: nitration of the aromatic ring with nitric acid; -24.2; -23.2
COc1coc(N)n1 + ClCl = COc1nc(N)oc1Cl + Cl: chlorination of the aromatic ring; -24.3; -24.5
COc1coc(N)n1 + O[N+](=O)[O-] = COc1nc(N)oc1[N+](=O)[O-] + O: nitration of the aromatic ring with nitric acid; -26.3; -25.4
COc1coc(N)n1 + ClCl = Nc1nc(OCCl)co1 + Cl: chlorination of a saturated carbon; -30.6; -30.3
COc1coc(SC)n1 + ClCl = COc1coc(SCCl)n1 + Cl: chlorination of a saturated carbon; -24.9; -24.5
COc1coc(SC)n1 + OO = COc1coc(S(C)=O)n1 + O: oxidation of the sulfur atom with hydrogen peroxide; -43.2; -42.2
COc1coc(SC)n1 + O[N+](=O)[O-] = COc1nc(SC)oc1[N+](=O)[O-] + O: nitration of the aromatic ring with nitric acid; -24.3; -23.3
COc1coc(SC)n1 + ClCl = CSc1nc(OCCl)co1 + Cl: chlorination of a saturated carbon; -30.3; -29.7
COc1cocn1 + ClCl = ClCOc1cocn1 + Cl: chlorination of a saturated carbon; -30.2; -29.5
COc1cocn1 + O[N+](=O)[O-] = COc1coc([N+](=O)[O-])n1 + O: nitration of the aromatic ring with nitric acid; -20.0; -18.8
COc1cocn1 + ClCl = COc1coc(Cl)n1 + Cl: chlorination of the aromatic ring; -25.8; -25.4
COc1cocn1 + ClCl = COc1ncoc1Cl + Cl: chlorination of the aromatic ring; -24.6; -24.2
COc1nc(C#N)co1 + O = COc1nc(C(N)=O)co1: addition of water to the C≡N bond; -23.1; -11.9
COc1nc(C#N)co1 + O[N+](=O)[O-] = COc1nc(C#N)c([N+](=O)[O-])o1 + O: nitration of the aromatic ring with nitric acid; -18.5; -17.4
COc1nc(C#N)co1 + C = C#N + COc1nc(C)co1: exchange of groups with methane; 4.4; 3.8
COc1nc(C#N)co1 + ClCl = COc1nc(C#N)c(Cl)o1 + Cl: chlorination of the aromatic ring; -24.2; -23.9
COc1nc(C)co1 + ClCl = Cc1coc(OCCl)n1 + Cl: chlorination of a saturated carbon; -28.1; -27.6
COc1nc(C)co1 + O[N+](=O)[O-] = COc1nc(C)c([N+](=O)[O-])o1 + O: nitration of the aromatic ring with nitric acid; -24.9; -24.0
COc1nc(C)co1 + ClCl = COc1nc(CCl)co1 + Cl: chlorination of a saturated carbon; -25.8; -25.4
COc1nc(C=O)co1 + C#N = COc1nc(C(O)C#N)co1: addition of hydrogen cyanide to the carbonyl group; -10.7; 0.2
COc1nc(C=O)co1 + ClCl = COc1nc(C=O)c(Cl)o1 + Cl: chlorination of the aromatic ring; -24.4; -23.9
COc1nc(C=O)co1 + CN = CN=Cc1coc(OC)n1 + O: imine formation with methylamine; -4.3; -3.0
COc1nc(C=O)co1 + O = COc1nc(C(O)O)co1: hydration of the carbonyl group; -4.6; 6.6
COc1nc(CN)co1 + C = CN + COc1nc(C)co1: exchange of groups with methane; 4.1; 2.2
COc1nc(CN)co1 + O[N+](=O)[O-] = COc1nc(CN)c([N+](=O)[O-])o1 + O: nitration of the aromatic ring with nitric acid; -23.7; -22.2
COc1nc(CN)co1 + ClCl = NCc1coc(OCCl)n1 + Cl: chlorination of a saturated carbon; -27.1; -26.5
COc1nc(CN)co1 + ClCl = COc1nc(C(N)Cl)co1 + Cl: chlorination of a saturated carbon; -33.5; -32.7
COc1nc(CO)co1 = COc1nc(C=O)co1 + [H][H]: loss of hydrogen from the alcohol; 16.7; 8.2
COc1nc(CO)co1 + ClCl = OCc1coc(OCCl)n1 + Cl: chlorination of a saturated carbon; -27.7; -27.0
COc1nc(CO)co1 + ClCl = COc1nc(CO)c(Cl)o1 + Cl: chlorination of the aromatic ring; -25.2; -24.8
COc1nc(CO)co1 + C = CO + COc1nc(C)co1: exchange of groups with methane; 4.4; 2.5
COc1nc(N)co1 + ClCl = Nc1coc(OCCl)n1 + Cl: chlorination of a saturated carbon; -28.1; -27.6
COc1nc(N)co1 + ClCl = COc1nc(N)c(Cl)o1 + Cl: chlorination of the aromatic ring; -25.8; -25.5
COc1nc(N)co1 + O[N+](=O)[O-] = COc1nc(N)c([N+](=O)[O-])o1 + O: nitration of the aromatic ring with nitric acid; -32.2; -30.7
COc1nc(O)co1 + O[N+](=O)[O-] = COc1nc(O)c([N+](=O)[O-])o1 + O: nitration of the aromatic ring with nitric acid; -29.3; -27.5
COc1nc(O)co1 + ClCl = COc1nc(O)c(Cl)o1 + Cl: chlorination of the aromatic ring; -24.1; -23.8
COc1nc(O)co1 + ClCl = Oc1coc(OCCl)n1 + Cl: chlorination of a saturated carbon; -27.8; -27.3